## Computed conformers (gas phase, atoms numbered as in the SMILES, hydrogens last, machine-learned potential, ±0.1 kcal/mol)

### CC(=O)/C=C\Cc1ccncc1

{"conformer": "1", "shape": "C1-C2-C4-C5 163°; C4-C5-C6-C7 105°; C5-C6-C7-C8 96°", "energy_above_the_lowest_kcal_per_mol": 0.00}
{"conformer": "2", "shape": "C1-C2-C4-C5 -168°; C4-C5-C6-C7 133°; C5-C6-C7-C8 -86°", "energy_above_the_lowest_kcal_per_mol": 0.81}

### C=C(O)Cc1ccc([N+](=O)[O-])cc1

{"conformer": "1", "shape": "C1-C2-O3-H16 0°; C1-C2-C4-C5 0°; C2-C4-C5-C6 -89°; C7-C8-N9-O10 180°", "energy_above_the_lowest_kcal_per_mol": 0.00}
{"conformer": "2", "shape": "C1-C2-O3-H16 2°; C1-C2-C4-C5 -115°; C2-C4-C5-C6 87°; C7-C8-N9-O10 180°", "energy_above_the_lowest_kcal_per_mol": 0.21}

### NCCOC(=O)Cc1ccccc1

{"conformer": "1", "shape": "H14-N1-C2-C3 -69°; N1-C2-C3-O4 60°; C2-C3-O4-C5 -99°; C3-O4-C5-O6 -9°; O4-C5-C7-C8 -79°", "energy_above_the_lowest_kcal_per_mol": 0.00}
{"conformer": "2", "shape": "H14-N1-C2-C3 -57°; N1-C2-C3-O4 -57°; C2-C3-O4-C5 -79°; C3-O4-C5-O6 -9°; O4-C5-C7-C8 -73°", "energy_above_the_lowest_kcal_per_mol": 0.26}
{"conformer": "3", "shape": "H14-N1-C2-C3 -180°; N1-C2-C3-O4 65°; C2-C3-O4-C5 -156°; C3-O4-C5-O6 -6°; O4-C5-C7-C8 -59°", "energy_above_the_lowest_kcal_per_mol": 0.79}
{"conformer": "4", "shape": "H14-N1-C2-C3 -179°; N1-C2-C3-O4 63°; C2-C3-O4-C5 87°; C3-O4-C5-O6 -2°; O4-C5-C7-C8 -88°", "energy_above_the_lowest_kcal_per_mol": 1.23}
{"conformer": "5", "shape": "H14-N1-C2-C3 -180°; N1-C2-C3-O4 63°; C2-C3-O4-C5 86°; C3-O4-C5-O6 -3°; O4-C5-C7-C8 -88°", "energy_above_the_lowest_kcal_per_mol": 1.24}

### NC[C@H]1CCN(CO)C1

{"conformer": "1", "shape": "H10-N1-C2-C3 176°; N1-C2-C3-C4 -177°; C5-N6-C7-O8 -70°; N6-C7-O8-H21 -52°", "energy_above_the_lowest_kcal_per_mol": 0.00}
{"conformer": "2", "shape": "H10-N1-C2-C3 67°; N1-C2-C3-C4 180°; C5-N6-C7-O8 -173°; N6-C7-O8-H21 52°", "energy_above_the_lowest_kcal_per_mol": 0.29}
{"conformer": "3", "shape": "H10-N1-C2-C3 68°; N1-C2-C3-C4 -180°; C5-N6-C7-O8 -70°; N6-C7-O8-H21 -52°", "energy_above_the_lowest_kcal_per_mol": 0.30}
{"conformer": "4", "shape": "H10-N1-C2-C3 -65°; N1-C2-C3-C4 64°; C5-N6-C7-O8 171°; N6-C7-O8-H21 -53°", "energy_above_the_lowest_kcal_per_mol": 0.32}
{"conformer": "5", "shape": "H10-N1-C2-C3 -57°; N1-C2-C3-C4 -177°; C5-N6-C7-O8 64°; N6-C7-O8-H21 -76°", "energy_above_the_lowest_kcal_per_mol": 0.46}

### C=C[C@H](O/C=C\Cl)[S@](C)=O

{"conformer": "1", "shape": "C1-C2-C3-O4 -3°; C2-C3-O4-C5 165°; C3-O4-C5-C6 160°; C2-C3-S8-C9 60°", "energy_above_the_lowest_kcal_per_mol": 0.00}
{"conformer": "2", "shape": "C1-C2-C3-O4 0°; C2-C3-O4-C5 86°; C3-O4-C5-C6 -172°; C2-C3-S8-C9 63°", "energy_above_the_lowest_kcal_per_mol": 0.67}
{"conformer": "3", "shape": "C1-C2-C3-O4 -162°; C2-C3-O4-C5 165°; C3-O4-C5-C6 164°; C2-C3-S8-C9 53°", "energy_above_the_lowest_kcal_per_mol": 0.80}
{"conformer": "4", "shape": "C1-C2-C3-O4 16°; C2-C3-O4-C5 161°; C3-O4-C5-C6 -173°; C2-C3-S8-C9 -59°", "energy_above_the_lowest_kcal_per_mol": 1.26}
{"conformer": "5", "shape": "C1-C2-C3-O4 -119°; C2-C3-O4-C5 -58°; C3-O4-C5-C6 175°; C2-C3-S8-C9 170°", "energy_above_the_lowest_kcal_per_mol": 1.91}

### C=C[C@H](O/C=C\Cl)[S@@](C)=O

{"conformer": "1", "shape": "C1-C2-C3-O4 3°; C2-C3-O4-C5 164°; C3-O4-C5-C6 173°; C2-C3-S8-C9 77°", "energy_above_the_lowest_kcal_per_mol": 0.00}
{"conformer": "2", "shape": "C1-C2-C3-O4 -160°; C2-C3-O4-C5 164°; C3-O4-C5-C6 174°; C2-C3-S8-C9 68°", "energy_above_the_lowest_kcal_per_mol": 0.98}
{"conformer": "3", "shape": "C1-C2-C3-O4 3°; C2-C3-O4-C5 85°; C3-O4-C5-C6 159°; C2-C3-S8-C9 -172°", "energy_above_the_lowest_kcal_per_mol": 2.25}